Conformers of O=[N+]([O-])c1ccc(/C=C/Cc2ccco2)cc1 (computed, gas phase, atoms numbered as in the SMILES, hydrogens last, machine-learned potential, ±0.1 kcal/mol)

{"conformer": "1", "shape": "O1-N2-C4-C5 179°; C6-C7-C8-C9 11°; C8-C9-C10-C11 -3°; C9-C10-C11-C12 104°", "energy_above_the_lowest_kcal_per_mol": 0.00}
{"conformer": "2", "shape": "O1-N2-C4-C5 178°; C6-C7-C8-C9 12°; C8-C9-C10-C11 117°; C9-C10-C11-C12 -18°", "energy_above_the_lowest_kcal_per_mol": 0.11}
{"conformer": "3", "shape": "O1-N2-C4-C5 179°; C6-C7-C8-C9 16°; C8-C9-C10-C11 121°; C9-C10-C11-C12 112°", "energy_above_the_lowest_kcal_per_mol": 0.13}
{"conformer": "4", "shape": "O1-N2-C4-C5 -180°; C6-C7-C8-C9 12°; C8-C9-C10-C11 -119°; C9-C10-C11-C12 -112°", "energy_above_the_lowest_kcal_per_mol": 0.14}
{"conformer": "5", "shape": "O1-N2-C4-C5 180°; C6-C7-C8-C9 172°; C8-C9-C10-C11 121°; C9-C10-C11-C12 -114°", "energy_above_the_lowest_kcal_per_mol": 0.31}